A distorted molecule: calculated positions (Å) and forces (eV/Å, ±0.009); atoms in the order of the SMILES, hydrogens last

N#CCCO/C=C\[SiH3]:

Energy above the relaxed shape: 3.760 eV

atom x y z Fx Fy Fz
N1 -1.638 -1.318 4.189 -0.545 -1.159 1.278
C2 -1.079 -0.794 3.342 0.244 2.686 -1.993
C3 -0.587 0.123 2.203 4.352 -16.026 2.006
C4 -0.327 -0.946 1.063 -8.410 8.054 -2.788
O5 0.085 -0.036 -0.010 1.088 -4.183 -0.533
C6 0.426 -0.826 -1.164 -0.034 8.286 -1.700
C7 0.659 -0.056 -2.305 0.263 -2.692 2.093
Si8 0.868 1.762 -2.366 -3.085 0.102 -0.064
H9 0.293 0.361 2.514 5.425 2.189 1.631
H10 -1.138 0.789 2.078 -8.769 10.120 -2.593
H11 -1.422 -1.429 0.740 2.292 1.442 0.646
H12 0.095 -1.761 1.301 4.769 -5.269 1.668
H13 0.288 -1.809 -1.192 -0.446 -3.981 0.524
H14 0.905 -0.675 -3.151 -0.026 -0.038 -0.400
H15 2.020 2.121 -1.645 1.028 0.643 0.819
H16 -0.524 2.346 -1.857 1.633 -0.295 -0.267
H17 0.955 2.167 -3.761 0.221 0.118 -0.326